# Computed conformers (gas phase, atoms numbered as in the SMILES, hydrogens last, ±0.004 eV)

## CC(=O)N[C@H](NCN)C(=O)O

| conformer | shape | ΔE (eV) |
| --- | --- | --- |
| 1 | C1-C2-N4-C5 -172°; C2-N4-C5-N6 -76°; N4-C5-N6-C7 136°; C5-N6-C7-N8 77°; N6-C7-N8-H20 79°; hydrogen bond O11-H···N8 1.76 Å | 0.000 |
| 2 | C1-C2-N4-C5 -171°; C2-N4-C5-N6 -90°; N4-C5-N6-C7 85°; C5-N6-C7-N8 -85°; N6-C7-N8-H20 88°; hydrogen bond N8-H···O3 2.08 Å; hydrogen bond O11-H···N6 1.93 Å | 0.064 |
| 3 | C1-C2-N4-C5 -166°; C2-N4-C5-N6 -94°; N4-C5-N6-C7 74°; C5-N6-C7-N8 179°; N6-C7-N8-H20 -73°; hydrogen bond O11-H···N6 1.97 Å | 0.143 |
| 4 | C1-C2-N4-C5 164°; C2-N4-C5-N6 67°; N4-C5-N6-C7 72°; C5-N6-C7-N8 -179°; N6-C7-N8-H20 -72°; hydrogen bond N6-H···O3 2.21 Å; hydrogen bond O11-H···N6 1.96 Å | 0.206 |
| 5 | C1-C2-N4-C5 167°; C2-N4-C5-N6 -155°; N4-C5-N6-C7 -78°; C5-N6-C7-N8 -110°; N6-C7-N8-H20 -160°; hydrogen bond N8-H···O10 2.17 Å; hydrogen bond O11-H···O3 1.66 Å | 0.219 |

## CC(=O)N[C@H](Nc1cccs1)C(=O)O

| conformer | shape | ΔE (eV) |
| --- | --- | --- |
| 1 | C1-C2-N4-C5 170°; C2-N4-C5-N6 -161°; N4-C5-N6-C7 94°; C5-N6-C7-C8 144°; N4-C5-C12-O13 124°; hydrogen bond N6-H···O13 2.10 Å; hydrogen bond O14-H···O3 1.70 Å | 0.000 |
| 2 | C1-C2-N4-C5 -177°; C2-N4-C5-N6 -63°; N4-C5-N6-C7 -43°; C5-N6-C7-C8 107°; N4-C5-C12-O13 -20° | 0.043 |
| 3 | C1-C2-N4-C5 -175°; C2-N4-C5-N6 -66°; N4-C5-N6-C7 -50°; C5-N6-C7-C8 -34°; N4-C5-C12-O13 -18° | 0.077 |
| 4 | C1-C2-N4-C5 168°; C2-N4-C5-N6 63°; N4-C5-N6-C7 71°; C5-N6-C7-C8 -110°; N4-C5-C12-O13 -32°; hydrogen bond N6-H···O3 2.12 Å | 0.145 |
| 5 | C1-C2-N4-C5 -167°; C2-N4-C5-N6 -77°; N4-C5-N6-C7 114°; C5-N6-C7-C8 -105°; N4-C5-C12-O13 -38° | 0.254 |

## CC(=O)NN[C@H](C(=O)O)P(C)C

| conformer | shape | ΔE (eV) |
| --- | --- | --- |
| 1 | C1-C2-N4-N5 -175°; C2-N4-N5-C6 -84°; N4-N5-C6-C7 -89°; N5-C6-C7-O8 155°; C6-C7-O9-H19 6° | 0.000 |
| 2 | C1-C2-N4-N5 -173°; C2-N4-N5-C6 -98°; N4-N5-C6-C7 -64°; N5-C6-C7-O8 -10°; C6-C7-O9-H19 179° | 0.001 |
| 3 | C1-C2-N4-N5 178°; C2-N4-N5-C6 75°; N4-N5-C6-C7 -154°; N5-C6-C7-O8 -10°; C6-C7-O9-H19 -179° | 0.005 |
| 4 | C1-C2-N4-N5 7°; C2-N4-N5-C6 -123°; N4-N5-C6-C7 -60°; N5-C6-C7-O8 -19°; C6-C7-O9-H19 180° | 0.040 |
| 5 | C1-C2-N4-N5 9°; C2-N4-N5-C6 -125°; N4-N5-C6-C7 -54°; N5-C6-C7-O8 -24°; C6-C7-O9-H19 180° | 0.067 |